Calculated positions (Å) and forces (kcal/mol/Å, ±0.2), a distorted molecule. Atoms in the order of the SMILES, hydrogens last

## CN(C)[C@H](c1ccccc1)[C@H]1CO1

Energy above the relaxed shape: 98.3 kcal/mol

atom	x (Å)	y (Å)	z (Å)	Fx (kcal/mol/Å)	Fy (kcal/mol/Å)	Fz (kcal/mol/Å)
C1	-0.335	-2.745	0.850	-114.0	-174.8	41.5
N2	0.300	-1.648	0.466	126.0	-13.1	-1.2
C3	1.214	-2.029	-0.627	65.6	29.3	8.3
C4	-0.497	-0.635	0.165	-93.4	108.5	-145.7
C5	0.307	0.586	-0.273	50.1	102.7	56.8
C6	0.151	1.561	-1.359	-142.7	-180.3	-39.2
C7	0.753	2.659	-1.734	80.6	32.0	101.6
C8	1.720	3.061	-0.669	-3.8	43.1	-87.4
C9	1.954	2.282	0.425	-103.8	-41.3	-77.4
C10	1.221	1.108	0.705	-5.0	-30.1	-54.4
C11	-1.550	-0.204	1.143	33.0	-15.5	61.6
C12	-2.735	0.511	0.898	-81.2	43.3	-73.1
O13	-2.884	-0.852	1.208	35.1	-9.0	6.4
H14	-1.029	-3.241	0.018	23.9	24.9	16.6
H15	-1.134	-2.644	1.659	31.7	9.0	-16.7
H16	0.251	-3.711	1.131	-4.8	50.6	-5.0
H17	0.638	-2.410	-1.380	-44.5	-22.2	-53.6
H18	1.934	-2.891	-0.441	-19.6	31.7	16.6
H19	1.789	-1.161	-1.114	-18.6	-26.1	29.1
H20	-1.148	-0.746	-0.943	22.0	-15.0	54.0
H21	-0.709	1.044	-2.085	46.7	38.4	29.6
H22	0.560	3.157	-2.627	-3.4	20.2	-24.5
H23	2.310	3.992	-0.967	-13.4	-31.4	25.8
H24	2.602	2.509	1.087	105.7	45.1	98.1
H25	1.576	0.428	1.465	-5.0	5.4	12.2
H26	-1.110	0.041	2.147	-9.3	-15.8	-16.9
H27	-3.058	0.717	-0.217	18.8	-2.4	50.1
H28	-3.256	1.178	1.626	23.1	-7.2	-13.3